Computed bond dissociation enthalpies of CC(C)(C)C=C=CCC(N)=O (isolated molecules, 298.15 K, from a machine-learned potential, ±0.5 kcal/mol)

bond	radicals formed	bond dissociation enthalpy (kcal/mol)
N-H	CC(C)(C)C=C=CCC([NH])=O + hydrogen atom ([H])	113.1
C-H	[CH2]C(C)(C)C=C=CCC(N)=O + hydrogen atom ([H])	102.4
C-N	CC(C)(C)C=C=CC[C]=O + amino radical ([NH2])	100.2
C-H	CC(C)(C)[C]=C=CCC(N)=O + hydrogen atom ([H])	88.4
C-H	CC(C)(C)C=C=[C]CC(N)=O + hydrogen atom ([H])	88.0
C-H	CC(C)(C)C=C=C[CH]C(N)=O + hydrogen atom ([H])	83.5
C-C	tert-butyl radical (C[C](C)C) + [CH]=C=CCC(N)=O	77.7
C-C	[CH]=C=CC(C)(C)C + [CH2]C(N)=O	77.3
C-C	methyl radical ([CH3]) + C[C](C)C=C=CCC(N)=O	75.4
C-C	[CH2]C=C=CC(C)(C)C + N[C]=O	75.1